## Bond strengths (computed, isolated molecules, 298.15 K, machine-learned potential, ±0.6 kcal/mol)

### O=C(OC1CCCCO1)c1nnsn1

bond  radicals formed                                 bond dissociation enthalpy (kcal/mol)
C-C   O=[C]OC1CCCCO1 + [c]1nnsn1                      104.3
C-H   O=C(OC1CC[CH]CO1)c1nnsn1 + [H] (hydrogen atom)  100.5
C-H   O=C(OC1[CH]CCCO1)c1nnsn1 + [H] (hydrogen atom)  100.5
C-H   O=C(OC1C[CH]CCO1)c1nnsn1 + [H] (hydrogen atom)  100.0
C-O   O=[C]c1nnsn1 + [O]C1CCCCO1                      99.1
C-H   O=C(O[C]1CCCCO1)c1nnsn1 + [H] (hydrogen atom)   98.9
C-H   O=C(OC1CCC[CH]O1)c1nnsn1 + [H] (hydrogen atom)  98.6
C-O   [O]C(=O)c1nnsn1 + [CH]1CCCCO1                   94.2

### O=C(OC1CCNC(B(O)O)C1)N1CCCCCC1

bond  radicals formed                                          bond dissociation enthalpy (kcal/mol)
B-O   O=C(OC1CCNC([B]O)C1)N1CCCCCC1 + [OH] (hydroxyl radical)  151.9
O-H   [O]B(O)C1CC(OC(=O)N2CCCCCC2)CCN1 + [H] (hydrogen atom)   117.0
C-H   O=C(OC1[CH]CNC(B(O)O)C1)N1CCCCCC1 + [H] (hydrogen atom)  100.8
C-H   O=C(OC1[CH]C(B(O)O)NCC1)N1CCCCCC1 + [H] (hydrogen atom)  100.0
C-O   O=[C]N1CCCCCC1 + [O]C1CCNC(B(O)O)C1                      98.8
C-H   O=C(O[C]1CCNC(B(O)O)C1)N1CCCCCC1 + [H] (hydrogen atom)   98.6
C-N   O=[C]OC1CCNC(B(O)O)C1 + C1CCC[N]CC1                      98.4
C-H   O=C(OC1C[CH]NC(B(O)O)C1)N1CCCCCC1 + [H] (hydrogen atom)  98.1
C-B   O=C(OC1C[CH]NCC1)N1CCCCCC1 + O[B]O                       97.9
C-H   O=C(OC1CCNC(B(O)O)C1)N1C[CH]CCCC1 + [H] (hydrogen atom)  96.8
C-H   O=C(OC1CCNC(B(O)O)C1)N1CC[CH]CCC1 + [H] (hydrogen atom)  96.8
C-H   O=C(OC1CCNC(B(O)O)C1)N1[CH]CCCCC1 + [H] (hydrogen atom)  95.3
N-H   O=C(OC1CC[N]C(B(O)O)C1)N1CCCCCC1 + [H] (hydrogen atom)   93.3
C-O   [O]C(=O)N1CCCCCC1 + OB(O)C1C[CH]CCN1                     88.8
C-H   O=C(OC1CCN[C](B(O)O)C1)N1CCCCCC1 + [H] (hydrogen atom)   83.9